One bond to hydrogen stretched or pressed, calculated positions (Å) and forces (meV/Å, ±9). Atoms in the order of the SMILES, hydrogens last

molecule,bond,relaxed length (Å),length (Å),"force on H, away from its neighbour (meV/Å)",energy above the relaxed shape (meV)
C[Si](C)(C)CC(=O)/C=C/O,C1–H13,1.091,1.003,3727,150
O=C(O)C[C@@H]1CC[C@@H]1c1ccc(Cl)cc1,C11–H26,1.079,1.401,-4816,1043

# C[Si](C)(C)CC(=O)/C=C/O

24
positions, forces
C -0.255 0.878 -1.624 -2140 -2771 -399
Si -1.195 0.514 -0.051 -23 -75 -44
C -2.275 -0.985 -0.274 1 -10 8
C -2.210 2.000 0.442 -5 9 1
C 0.032 0.165 1.352 -7 -18 12
C 0.942 -0.973 1.007 8 13 -13
O 0.621 -2.133 1.213 -5 -4 5
C 2.220 -0.620 0.354 -11 -19 16
C 3.066 -1.591 -0.013 -10 13 -8
O 4.260 -1.425 -0.611 4 -27 4
H -0.946 1.103 -2.438 -38 -66 6
H 0.353 0.025 -1.928 -56 -49 -4
H 0.353 1.668 -1.513 2259 2934 421
H -2.885 -1.163 0.612 -5 -3 4
H -2.945 -0.863 -1.127 4 2 3
H -1.668 -1.877 -0.437 -3 12 -1
H -1.583 2.883 0.573 0 7 5
H -2.954 2.231 -0.322 0 0 0
H -2.740 1.823 1.379 2 1 -2
H 0.597 1.075 1.561 7 14 6
H -0.553 -0.108 2.232 5 8 -12
H 2.457 0.423 0.185 7 11 -3
H 2.826 -2.630 0.157 3 -4 3
H 4.426 -0.487 -0.736 3 20 -5

# O=C(O)C[C@@H]1CC[C@@H]1c1ccc(Cl)cc1

28
positions, forces
O 2.686 -1.022 0.810 -1 -3 -10
C 2.212 -0.065 1.368 0 7 14
O 2.274 0.098 2.705 -2 -14 -5
C 1.498 1.077 0.701 9 -7 17
C 1.381 0.893 -0.792 -41 7 1
C 0.602 1.953 -1.598 17 8 14
C 0.029 0.813 -2.467 18 9 -20
C 0.421 -0.205 -1.368 -9 2 11
C -0.672 -0.629 -0.429 1 -79 47
C -1.834 0.119 -0.227 -267 274 -17
C -2.800 -0.277 0.693 -3400 2302 497
C -2.605 -1.442 1.419 -374 119 168
Cl -3.805 -1.947 2.563 32 -22 -3
C -1.463 -2.211 1.239 32 52 -71
C -0.508 -1.798 0.319 25 -1 -4
H 2.739 -0.675 3.051 -3 11 -5
H 0.517 1.173 1.171 -3 4 -4
H 2.043 1.993 0.939 -2 1 -2
H 2.369 0.739 -1.221 25 -5 -17
H 1.181 2.729 -2.093 -7 -3 -2
H -0.169 2.426 -0.988 5 -3 -1
H -1.021 0.865 -2.746 -18 -2 -3
H 0.622 0.659 -3.366 -4 1 14
H 0.943 -1.093 -1.717 -9 -3 2
H -2.002 1.026 -0.791 16 -26 3
H -3.962 0.482 0.886 3980 -2635 -640
H -1.330 -3.119 1.807 -21 10 10
H 0.386 -2.390 0.179 2 -3 4